Bond dissociation enthalpy by substituent, computed (gas phase, 298.15 K, machine-learned potential, ±0.02 eV)

substituent     molecule               product                         bond dissociation enthalpy (eV)
ethynyl         C#CCNC(=O)CC=O         C#C[CH]NC(=O)CC=O + [H]         3.561
acetyl          CC(=O)CNC(=O)CC=O      CC(=O)[CH]NC(=O)CC=O + [H]      3.565
carboxy         O=CCC(=O)NCC(=O)O      O=CCC(=O)N[CH]C(=O)O + [H]      3.694
mercapto        O=CCC(=O)NCS           O=CCC(=O)N[CH]S + [H]           3.991
dimethylamino   CN(C)CNC(=O)CC=O       CN(C)[CH]NC(=O)CC=O + [H]       3.996
aminomethyl     NCCNC(=O)CC=O          NC[CH]NC(=O)CC=O + [H]          4.015
isopropyl       CC(C)CNC(=O)CC=O       CC(C)[CH]NC(=O)CC=O + [H]       4.059
methoxy         COCNC(=O)CC=O          CO[CH]NC(=O)CC=O + [H]          4.087
methyl          CCNC(=O)CC=O           C[CH]NC(=O)CC=O + [H]           4.095
methylsulfonyl  CS(=O)(=O)CNC(=O)CC=O  CS(=O)(=O)[CH]NC(=O)CC=O + [H]  4.118
bromo           O=CCC(=O)NCBr          O=CCC(=O)N[CH]Br + [H]          4.155
acetoxy         CC(=O)OCNC(=O)CC=O     CC(=O)O[CH]NC(=O)CC=O + [H]     4.222

substituent      molecule                  product                           bond dissociation enthalpy (eV)
tert-butyl       CC(C)(C)c1cccc(Cl)c1      CC(C)(C)c1c[c]cc(Cl)c1 + [H]      4.881
aminomethyl      NCc1cccc(Cl)c1            NCc1c[c]cc(Cl)c1 + [H]            4.882
amino            Nc1cccc(Cl)c1             Nc1c[c]cc(Cl)c1 + [H]             4.886
cyclopropyl      Clc1cccc(C2CC2)c1         Clc1c[c]cc(C2CC2)c1 + [H]         4.888
acetamido        CC(=O)Nc1cccc(Cl)c1       CC(=O)Nc1c[c]cc(Cl)c1 + [H]       4.892
methylthio       CSc1cccc(Cl)c1            CSc1c[c]cc(Cl)c1 + [H]            4.892
methoxy          COc1cccc(Cl)c1            COc1c[c]cc(Cl)c1 + [H]            4.892
phenyl           Clc1cccc(-c2ccccc2)c1     Clc1c[c]cc(-c2ccccc2)c1 + [H]     4.892
carbamoyl        NC(=O)c1cccc(Cl)c1        NC(=O)c1c[c]cc(Cl)c1 + [H]        4.904
ethynyl          C#Cc1cccc(Cl)c1           C#Cc1c[c]cc(Cl)c1 + [H]           4.906
trifluoromethyl  FC(F)(F)c1cccc(Cl)c1      FC(F)(F)c1c[c]cc(Cl)c1 + [H]      4.924
nitro            O=[N+]([O-])c1cccc(Cl)c1  O=[N+]([O-])c1c[c]cc(Cl)c1 + [H]  4.932

substituent      molecule           product                       bond dissociation enthalpy (eV)
trifluoromethyl  N#CCCCCCC(F)(F)F   [CH2]C#N + [CH2]CCCC(F)(F)F   3.606
chloro           N#CCCCCCCl         [CH2]C#N + [CH2]CCCCl         3.611
aminomethyl      N#CCCCCCCN         [CH2]C#N + [CH2]CCCCN         3.620
acetyl           CC(=O)CCCCCC#N     [CH2]CCCC(C)=O + [CH2]C#N     3.622
ethynyl          C#CCCCCCC#N        C#CCCC[CH2] + [CH2]C#N        3.623
isopropyl        CC(C)CCCCCC#N      [CH2]CCCC(C)C + [CH2]C#N      3.624
vinyl            C=CCCCCCC#N        [CH2]CCCC=C + [CH2]C#N        3.626
cyclopropyl      N#CCCCCCC1CC1      [CH2]C#N + [CH2]CCCC1CC1      3.626
hydroxy          N#CCCCCCO          [CH2]C#N + [CH2]CCCO          3.639
benzyl           N#CCCCCCCc1ccccc1  [CH2]C#N + [CH2]CCCCc1ccccc1  3.641
acetoxy          CC(=O)OCCCCCC#N    [CH2]CCCOC(C)=O + [CH2]C#N    3.653
acetamido        CC(=O)NCCCCCC#N    [CH2]CCCNC(C)=O + [CH2]C#N    3.690